Geometry, computed (gas phase, Å, at the energy minimum)

28
C12H14N2
H -0.3637 -3.3590 -3.7981
H -1.4897 -3.6415 -2.4687
H 0.3817 3.0798 3.0391
H -2.8851 2.0900 2.7653
H -2.6314 0.6081 1.8225
C -2.4101 1.6672 1.8832
H -2.8196 2.1494 0.9896
C 1.4476 -0.3346 -0.5380
N -0.9768 1.8600 1.9974
H 1.6466 2.2944 1.5903
H -1.3054 3.5457 3.1441
C 1.5856 -2.1675 -2.1054
C -0.1694 1.1553 1.1348
H 3.0628 0.9565 0.1017
C -0.5360 -1.6263 -1.1028
C 1.2222 1.4783 1.0285
C -0.4379 -3.5366 -2.7248
H 0.0612 -4.4833 -2.5171
C -0.5443 3.1570 2.4735
C 0.1988 -2.4171 -1.9533
N -0.7241 0.1787 0.4427
C 2.1940 -1.1512 -1.4162
C 0.0642 -0.5700 -0.3765
C 2.0080 0.7340 0.2013
H -0.3999 3.8780 1.6615
H -1.5965 -1.7912 -0.9648
H 2.1632 -2.7909 -2.7756
H 3.2538 -0.9633 -1.5340
SMILES: Cc1ccc2ccc(N(C)C)nc2c1

17
C6H6N2O2S
O 0.4919 1.5079 -1.7751
C -0.4370 -1.0435 -1.0776
C 0.4427 1.2298 -0.6003
C -0.8793 -2.2564 -0.6184
C 1.2596 3.3294 -0.0575
N -0.4991 -1.5042 1.6387
C -0.0400 -0.1026 -0.1217
H -1.2067 -3.0410 -1.2849
O 0.7988 2.0459 0.3832
H 0.4714 3.8451 -0.5993
H 1.5211 3.8653 0.8466
H 2.1244 3.2165 -0.7055
N -0.0724 -0.3291 1.1858
S -1.4431 -3.9612 1.4377
C -0.8910 -2.4392 0.7712
H -0.3861 -0.7932 -2.1263
H -1.2552 -3.5695 2.7035
SMILES: COC(=O)c1ccc(S)nn1

28
C12H13ClO2
H 0.6493 -1.6153 5.2801
H -1.5752 0.1951 1.2517
H -2.5357 -0.2751 -2.9599
Cl -3.3171 -0.4330 -5.5126
C 0.2808 -0.7704 0.7088
C -1.1612 0.7011 -4.2406
C 0.9272 -0.5879 2.0540
C 1.0232 -1.0708 4.4244
C -1.6168 0.2817 -3.0623
O -1.4719 0.0831 -0.7556
H -0.3590 -1.9796 3.0570
C -1.7998 0.4914 -5.5692
H -0.3700 1.2815 0.5237
C 0.4547 -1.2744 3.1716
C 2.0734 -0.1722 4.5743
C 1.9796 0.3137 2.2157
C -0.7971 0.2811 0.4976
C 2.5508 0.5200 3.4662
H 3.3689 1.2180 3.5754
H -1.1247 -0.0487 -6.2296
H 2.3546 0.8503 1.3532
H 2.5181 -0.0143 5.5463
O 0.2026 1.1776 -1.7935
H 1.0216 -0.6764 -0.0845
H -0.2287 1.2560 -4.2605
H -0.1733 -1.7591 0.6363
C -0.8448 0.5779 -1.8356
H -2.0296 1.4487 -6.0322
SMILES: O=C(/C=C/CCl)OCCc1ccccc1

28
C12H13ClO2
H 3.0983 2.3936 -0.6996
H -1.6854 -3.0196 -0.7876
H 0.7096 -3.4948 -1.2310
H 0.4895 -2.7685 0.3812
C -1.9859 -0.9347 0.8791
H -2.6964 0.2276 2.5337
H 0.9645 1.4550 1.2959
C -2.0345 1.4745 0.9153
C -1.4443 -0.9227 -0.4054
C -2.2807 0.2536 1.5363
H 2.4901 2.1283 1.8894
H -1.3108 2.4430 -0.8574
H -0.8009 0.3262 -2.0251
O 1.3936 -0.7980 1.0360
C -1.5077 1.4980 -0.3712
H -2.2500 2.4007 1.4289
H 2.9675 0.1978 -1.6555
C 1.8091 2.0838 1.0432
H -2.1641 -1.8813 1.3737
O 1.3168 -1.5731 -1.0871
Cl 1.1903 3.7505 0.8067
C 2.5117 1.6364 -0.1945
C -1.2191 0.3051 -1.0267
C 1.6756 -0.6914 -0.1321
H -1.0743 -2.0951 -2.1567
C 0.3991 -2.6044 -0.6900
C 2.4586 0.4115 -0.7268
C -1.0204 -2.2022 -1.0728
SMILES: O=C(/C=C\CCl)OCCc1ccccc1

44
C14H23F2O3PS
H -2.9037 0.0095 -0.3630
H 0.0932 -2.9679 -3.2496
H -0.3244 3.9676 -2.5205
H 1.0483 -0.1394 4.3066
O -2.6817 1.9568 -2.2263
H 1.5510 -1.1179 0.5116
P 1.5645 0.7018 2.0565
C 0.7975 0.7426 3.7174
C -2.4640 -0.8440 -0.8743
C -0.7683 1.7406 -0.8316
C -1.3335 3.9175 -2.1149
H 0.2289 1.0550 -3.3473
C -0.9416 -0.8571 -0.7056
H -2.7507 -0.7710 -1.9196
C 1.3819 -2.1174 2.3789
C 3.3178 0.4130 2.5199
H 3.4320 -0.3514 3.2876
H 2.4478 -2.2679 2.5137
H -1.3227 4.5101 -1.2012
H 3.7315 1.3488 2.8951
H -1.3732 1.5284 0.0566
H 0.7001 -2.2366 -1.0179
S -0.7512 -0.8537 1.1179
C -0.2772 0.3609 -1.3910
H -1.4523 -2.1028 -3.1715
C 1.0338 -0.9876 1.4603
H 0.8015 2.1626 0.2164
H 1.1497 1.6342 4.2355
H 0.9127 -3.6859 3.6880
F -1.0276 -3.2407 -0.8965
C -0.4061 -2.0904 -2.8470
F 1.0872 0.2838 -1.0958
C 0.5367 -2.9088 3.0383
O 0.3019 2.5815 -0.5034
C -0.3426 0.2360 -2.9114
C -1.6881 2.4975 -1.7886
H -0.2849 0.8131 3.6184
H 3.8877 0.1278 1.6358
O 0.2705 -0.9587 -3.3467
H -0.5343 -2.8149 2.9290
H -1.3742 0.2930 -3.2595
H -2.0601 4.3100 -2.8190
H -2.8760 -1.7578 -0.4543
C -0.3378 -2.1201 -1.3271
SMILES: C=C[C@@H](S[C@]1(C)[C@@H](F)COC[C@@]1(F)[C@@H](O)C(C)=O)P(C)C

16
C6H5NO4
C -0.6198 0.9897 -1.7570
C 2.0557 -0.3285 -0.0953
O 0.0621 -2.2269 0.4717
O 1.3111 0.1984 -1.1201
C 0.2726 -1.3811 1.2966
C 1.4128 -0.3977 1.2650
C -1.9533 1.4570 -1.5982
H -1.1573 -1.9002 2.3718
H -4.0841 2.2179 -1.4453
H 2.1797 -0.7350 1.9594
N 0.0275 0.6005 -0.7231
O -0.4718 -1.2208 2.4042
H -0.1688 0.9660 -2.7433
O 3.1689 -0.6781 -0.3423
C -3.0866 1.8622 -1.5261
H 1.0513 0.5767 1.5821
SMILES: C#C/C=N/OC(=O)CC(=O)O